Bond dissociation enthalpy by substituent (calculated, isolated molecules, 298.15 K, from a machine-learned potential, ±1.8 kJ/mol)

substituent: molecule | product | bond dissociation enthalpy (kJ/mol)
aminomethyl: NCCC(N)CC(=O)O | NCC[CH]CC(=O)O + [NH2] | 358.6
hydroxymethyl: NC(CCO)CC(=O)O | [NH2] + O=C(O)C[CH]CCO | 361.4
dimethylamino: CN(C)CC(N)CC(=O)O | CN(C)C[CH]CC(=O)O + [NH2] | 362.7
isopropyl: CC(C)CC(N)CC(=O)O | CC(C)C[CH]CC(=O)O + [NH2] | 364.8
nitro: NC(CC(=O)O)C[N+](=O)[O-] | [NH2] + O=C(O)C[CH]C[N+](=O)[O-] | 365.8
mercapto: NC(CS)CC(=O)O | [NH2] + O=C(O)C[CH]CS | 366.4
H: CC(N)CC(=O)O | C[CH]CC(=O)O + [NH2] | 366.5
carbamoyl: NC(=O)CC(N)CC(=O)O | NC(=O)C[CH]CC(=O)O + [NH2] | 368.2
benzyl: NC(CCc1ccccc1)CC(=O)O | [NH2] + O=C(O)C[CH]CCc1ccccc1 | 368.5
hydroxy: NC(CO)CC(=O)O | [NH2] + O=C(O)C[CH]CO | 369.4
amino: NCC(N)CC(=O)O | NC[CH]CC(=O)O + [NH2] | 369.8
acetoxy: CC(=O)OCC(N)CC(=O)O | CC(=O)OC[CH]CC(=O)O + [NH2] | 369.9
phenyl: NC(CC(=O)O)Cc1ccccc1 | [NH2] + O=C(O)C[CH]Cc1ccccc1 | 370.2
carboxy: NC(CC(=O)O)CC(=O)O | [NH2] + O=C(O)C[CH]CC(=O)O | 370.4
cyano: N#CCC(N)CC(=O)O | N#CC[CH]CC(=O)O + [NH2] | 370.6
cyclopropyl: NC(CC(=O)O)CC1CC1 | [NH2] + O=C(O)C[CH]CC1CC1 | 371.0
methoxycarbonyl: COC(=O)CC(N)CC(=O)O | COC(=O)C[CH]CC(=O)O + [NH2] | 371.1
acetamido: CC(=O)NCC(N)CC(=O)O | CC(=O)NC[CH]CC(=O)O + [NH2] | 371.7
ethynyl: C#CCC(N)CC(=O)O | C#CC[CH]CC(=O)O + [NH2] | 372.0
methoxy: COCC(N)CC(=O)O | COC[CH]CC(=O)O + [NH2] | 374.0